Computed electron affinities of radicals (isolated molecules, 298.15 K, from a machine-learned potential, ±0.5 kcal/mol)

radical	anion	electron affinity (kcal/mol)
CCNC(=O)[CH]O	CCNC(=O)[CH-]O	23.0
CCNC(=O)[CH]C1CC1	CCNC(=O)[CH-]C1CC1	30.6
CCNC(=O)[CH]Cc1ccccc1	CCNC(=O)[CH-]Cc1ccccc1	36.7
CCNC(=O)[CH]N=[N+]=[N-]	CCNC(=O)[CH-]N=[N+]=[N-]	37.7
CCNC(=O)[CH]CO	CCNC(=O)[CH-]CO	40.3
CCNC(=O)[CH]C(F)(F)F	CCNC(=O)[CH-]C(F)(F)F	55.2
CCNC(=O)C[O]	CCNC(=O)C[O-]	58.6
CC[N]C(=O)CC1CC1	CC[N-]C(=O)CC1CC1	62.1
CC[N]C(=O)CCc1ccccc1	CC[N-]C(=O)CCc1ccccc1	63.7
CC[N]C(=O)CO	CC[N-]C(=O)CO	70.2
CC[N]C(=O)CCO	CC[N-]C(=O)CCO	70.5
CC[N]C(=O)CN=[N+]=[N-]	CC[N-]C(=O)CN=[N+]=[N-]	71.7
CC[N]C(=O)CC(F)(F)F	CC[N-]C(=O)CC(F)(F)F	72.2